Bond strengths (computed, isolated molecules, 298.15 K, machine-learned potential, ±0.6 kcal/mol):

N#CC1CCC(C=O)C(C2CC2)C1:

bond	radicals formed	bond dissociation enthalpy (kcal/mol)
C-C	[C]#N + O=CC1CC[CH]CC1C1CC1	120.3
C-C	N#CC1CC[CH]C(C2CC2)C1 + formyl radical ([CH]=O)	82.3
C-C	N#CC1C[CH]C(C=O)CC1 + [CH]1CC1	98.8
C-H	N#C[C]1CCC(C=O)C(C2CC2)C1 + hydrogen atom ([H])	91.0
C-H	N#CC1[CH]CC(C=O)C(C2CC2)C1 + hydrogen atom ([H])	100.8
C-H	N#CC1C[CH]C(C=O)C(C2CC2)C1 + hydrogen atom ([H])	99.4
C-H	N#CC1CC[C](C=O)C(C2CC2)C1 + hydrogen atom ([H])	88.4
C-H	N#CC1CCC([C]=O)C(C2CC2)C1 + hydrogen atom ([H])	89.3
C-H	N#CC1CCC(C=O)[C](C2CC2)C1 + hydrogen atom ([H])	95.2
C-H	N#CC1CCC(C=O)C([C]2CC2)C1 + hydrogen atom ([H])	106.5
C-H	N#CC1CCC(C=O)C(C2[CH]C2)C1 + hydrogen atom ([H])	109.1
C-H	N#CC1[CH]C(C2CC2)C(C=O)CC1 + hydrogen atom ([H])	100.8

OCc1ccc2c(Cl)c[nH]c2c1:

bond	radicals formed	bond dissociation enthalpy (kcal/mol)
C-O	hydroxyl radical ([OH]) + [CH2]c1ccc2c(Cl)c[nH]c2c1	80.5
C-C	[CH2]O + Clc1c[nH]c2c[c]ccc12	99.3
C-Cl	OCc1ccc2[c]c[nH]c2c1 + chlorine atom ([Cl])	101.7
O-H	[O]Cc1ccc2c(Cl)c[nH]c2c1 + hydrogen atom ([H])	104.2
C-H	O[CH]c1ccc2c(Cl)c[nH]c2c1 + hydrogen atom ([H])	82.3
C-H	OCc1[c]cc2c(Cl)c[nH]c2c1 + hydrogen atom ([H])	113.3
C-H	OCc1c[c]c2c(Cl)c[nH]c2c1 + hydrogen atom ([H])	114.2
C-H	OCc1ccc2c(Cl)[c][nH]c2c1 + hydrogen atom ([H])	120.6
N-H	OCc1ccc2c(c1)[N]C=C2Cl + hydrogen atom ([H])	88.5
C-H	OCc1[c]c2[nH]cc(Cl)c2cc1 + hydrogen atom ([H])	114.2

O=C(Nc1ccccn1)C1CCCCC1:

bond	radicals formed	bond dissociation enthalpy (kcal/mol)
C-N	O=[C]C1CCCCC1 + [NH]c1ccccn1	87.8
C-N	[NH]C(=O)C1CCCCC1 + [c]1ccccn1	111.3
C-C	O=[C]Nc1ccccn1 + [CH]1CCCCC1	87.6
N-H	O=C([N]c1ccccn1)C1CCCCC1 + hydrogen atom ([H])	104.5
C-H	O=C(Nc1[c]cccn1)C1CCCCC1 + hydrogen atom ([H])	114.1
C-H	O=C(Nc1c[c]ccn1)C1CCCCC1 + hydrogen atom ([H])	112.3
C-H	O=C(Nc1cc[c]cn1)C1CCCCC1 + hydrogen atom ([H])	114.3
C-H	O=C(Nc1ccc[c]n1)C1CCCCC1 + hydrogen atom ([H])	107.9
C-H	O=C(Nc1ccccn1)[C]1CCCCC1 + hydrogen atom ([H])	91.9
C-H	O=C(Nc1ccccn1)C1[CH]CCCC1 + hydrogen atom ([H])	99.2
C-H	O=C(Nc1ccccn1)C1C[CH]CCC1 + hydrogen atom ([H])	98.9
C-H	O=C(Nc1ccccn1)C1CC[CH]CC1 + hydrogen atom ([H])	99.2

NC(=O)c1ncns1:

bond	radicals formed	bond dissociation enthalpy (kcal/mol)
C-N	amino radical ([NH2]) + O=[C]c1ncns1	105.0
C-C	N[C]=O + [c]1ncns1	102.7
N-H	[NH]C(=O)c1ncns1 + hydrogen atom ([H])	117.2
C-H	NC(=O)c1n[c]ns1 + hydrogen atom ([H])	114.1